**Conformers (computed, gas phase, atoms numbered as in the SMILES, hydrogens last, from a machine-learned potential, ±0.4 kJ/mol)**

**C[C@@H](Cl)O[C@@H]1[C@H](CNc2nnns2)O[C@H]1[Si](C)(C)C**

conformer: shape | energy above the lowest (kJ/mol)
1: C1-C2-O4-C5 172°; C2-O4-C5-C6 -117°; C5-C6-C7-N8 -61°; C6-C7-N8-C9 120°; C7-N8-C9-N10 15° | 0.0
2: C1-C2-O4-C5 168°; C2-O4-C5-C6 -91°; C5-C6-C7-N8 -158°; C6-C7-N8-C9 -167°; C7-N8-C9-N10 13° | 4.9
3: C1-C2-O4-C5 170°; C2-O4-C5-C6 -168°; C5-C6-C7-N8 71°; C6-C7-N8-C9 78°; C7-N8-C9-N10 11° | 5.8
4: C1-C2-O4-C5 168°; C2-O4-C5-C6 -95°; C5-C6-C7-N8 -161°; C6-C7-N8-C9 -172°; C7-N8-C9-N10 -165° | 8.7
5: C1-C2-O4-C5 169°; C2-O4-C5-C6 -168°; C5-C6-C7-N8 74°; C6-C7-N8-C9 154°; C7-N8-C9-N10 164°; hydrogen bond N8-H···O4 2.23 Å | 10.0

**C[C@@H](Cl)Oc1nc(C[C@@H](O)OC(F)(F)F)cc(NC(=O)CCN)n1**

1: C1-C2-O4-C5 164°; C2-O4-C5-N6 175°; N6-C7-C8-C9 51°; C7-C8-C9-O10 -65°; C8-C9-O10-H32 40°; hydrogen bond O10-H···N6 1.93 Å | 0.0
2: C1-C2-O4-C5 165°; C2-O4-C5-N6 174°; N6-C7-C8-C9 -40°; C7-C8-C9-O10 68°; C8-C9-O10-H32 -50°; hydrogen bond O10-H···N6 1.95 Å | 12.5
3: C1-C2-O4-C5 164°; C2-O4-C5-N6 -1°; N6-C7-C8-C9 62°; C7-C8-C9-O10 -64°; C8-C9-O10-H32 42°; hydrogen bond O10-H···N6 2.06 Å; hydrogen bond N18-H···N23 1.95 Å | 13.1
4: C1-C2-O4-C5 88°; C2-O4-C5-N6 -4°; N6-C7-C8-C9 55°; C7-C8-C9-O10 65°; C8-C9-O10-H32 -171° | 14.7
5: C1-C2-O4-C5 90°; C2-O4-C5-N6 -6°; N6-C7-C8-C9 101°; C7-C8-C9-O10 177°; C8-C9-O10-H32 -174° | 20.0